Vibrations of O=C([C@H]1OCCCCc2ncccc21)[C@H]1CCCC[C@H]1Cl, C17H22ClNO2 (computed, isolated molecules, harmonic)

Harmonic vibrations (cm^-1): 16, 43, 61, 80, 92, 104, 124, 137, 162, 202, 213, 235, 252, 268, 285, 299, 341, 362, 371, 384, 414, 441, 470, 481, 484, 520, 550, 570, 584, 602, 666, 702, 708, 735, 784, 798, 822, 827, 850, 854, 865, 878, 916, 921, 928, 946, 960, 965, 973, 996, 1032, 1056, 1061, 1069, 1078, 1096, 1100, 1104, 1116, 1133, 1138, 1159, 1172, 1185, 1218, 1227, 1236, 1246, 1252, 1271, 1279, 1283, 1299, 1309, 1317, 1324, 1330, 1335, 1345, 1359, 1368, 1374, 1385, 1392, 1398, 1401, 1404, 1426, 1475, 1480, 1480, 1487, 1487, 1490, 1495, 1499, 1506, 1518, 1618, 1635, 1769, 2954, 3015, 3016, 3021, 3023, 3029, 3034, 3044, 3058, 3071, 3072, 3081, 3082, 3089, 3091, 3094, 3105, 3144, 3151, 3170, 3188, 3212
Zero-point energy: 964 kJ/mol
Entropy at 298.15 K (vibrations below 60 cm^-1 counted as 60): 578.0 J/(mol K)
Rotational constants (GHz): 0.482, 0.209, 0.188